## Effects of one substituent (computed, gas phase, 298.15 K, machine-learned potential, ±0.5 kcal/mol)

### Bond dissociation enthalpy

substituent,molecule,product,bond dissociation enthalpy (kcal/mol)
acetyl,C=CCNC(=O)NCC(C)=O,C=C[CH]NC(=O)NCC(C)=O + [H],78.7
amino,C=CCNC(=O)NCN,C=C[CH]NC(=O)NCN + [H],78.9
acetamido,C=CCNC(=O)NCNC(C)=O,C=C[CH]NC(=O)NCNC(C)=O + [H],79.1
hydroxymethyl,C=CCNC(=O)NCCO,C=C[CH]NC(=O)NCCO + [H],79.7
carbamoyl,C=CCNC(=O)NCC(N)=O,C=C[CH]NC(=O)NCC(N)=O + [H],80.4

substituent,molecule,product,bond dissociation enthalpy (kcal/mol)
phenyl,C#Cc1cccc(-c2ccccc2)c1,C#Cc1cc[c]c(-c2ccccc2)c1 + [H],112.8
hydroxymethyl,C#Cc1cccc(CO)c1,C#Cc1cc[c]c(CO)c1 + [H],113.5
acetoxy,C#Cc1cccc(OC(C)=O)c1,C#Cc1cc[c]c(OC(C)=O)c1 + [H],113.9
methoxycarbonyl,C#Cc1cccc(C(=O)OC)c1,C#Cc1cc[c]c(C(=O)OC)c1 + [H],114.1
carboxy,C#Cc1cccc(C(=O)O)c1,C#Cc1cc[c]c(C(=O)O)c1 + [H],114.3

### Deprotonation enthalpy

substituent	molecule	product	deprotonation enthalpy (kcal/mol)
nitro	nitrocyclohexane, O=[N+]([O-])C1CCCCC1	O=[N+]([O-])[C-]1CCCCC1	357.7
peroxycarboxy	O=C(OO)C1CCCCC1	O=C(OO)[C-]1CCCCC1	360.0
formyl	formylcyclohexane, O=CC1CCCCC1	O=C[C-]1CCCCC1	363.7
acetyl	acetylcyclohexane, CC(=O)C1CCCCC1	CC(=O)[C-]1CCCCC1	368.1
carbamoyl	carbamoylcyclohexane, NC(=O)C1CCCCC1	NC(=O)[C-]1CCCCC1	375.4